**Calculated geometry and vibrations (gas phase, Å, at the energy minimum)**

C#C[C@H](C=O)CC(=O)OC, C7H8O3:

18
C7H8O3
H -0.78 1.62 -0.70
O 0.22 -2.18 -0.33
H -1.50 -3.22 0.19
C -0.33 -0.97 -0.47
H -1.20 2.34 1.69
C 0.69 0.12 -0.26
C -0.69 1.41 1.40
H 2.38 4.32 0.09
H 1.29 0.21 -1.16
C 1.70 3.50 0.07
H -1.11 -3.23 -1.54
C 0.93 2.57 0.03
H -0.11 -4.17 -0.40
O -1.48 -0.78 -0.77
C -0.69 -3.27 -0.54
H 1.36 -0.17 0.55
O -0.69 0.44 2.11
C 0.01 1.44 0.04

Frequencies (harmonic, cm-1): 37, 65, 99, 108, 151, 166, 175, 250, 274, 323, 394, 460, 500, 584, 644, 658, 671, 720, 841, 911, 929, 1021, 1043, 1050, 1141, 1186, 1206, 1221, 1237, 1286, 1330, 1398, 1421, 1463, 1482, 1497, 1508, 1786, 1794, 2176, 2968, 3045, 3068, 3076, 3138, 3151, 3184, 3462
Zero-point energy: 86.2 kcal/mol
Entropy at 298.15 K (vibrations below 60 cm^-1 counted as 60): 433.0 J/(mol K)
Rotational constants (GHz): 2.791, 0.746, 0.669

C#C[C@H]1C[C@H](C=C)C(=O)O1, C8H8O2:

18
C8H8O2
C 0.59 0.22 -0.64
H -0.15 3.61 1.50
C 0.01 -0.89 1.38
H -1.60 -3.05 -2.87
H -1.06 1.47 2.22
O 0.78 -1.74 0.65
C 0.88 -1.28 -0.71
C -0.08 -1.99 -1.56
O -0.25 -1.09 2.52
C -0.03 2.73 0.89
C -0.53 1.55 1.28
H -1.41 0.00 0.12
C -0.89 -2.55 -2.26
H 1.51 0.75 -0.35
H 0.23 0.62 -1.58
C -0.41 0.28 0.50
H 1.89 -1.50 -1.04
H 0.51 2.84 -0.04

Frequencies (harmonic, cm-1): 71, 82, 112, 169, 210, 250, 298, 434, 457, 508, 561, 606, 620, 657, 683, 716, 777, 830, 867, 941, 976, 1003, 1015, 1026, 1048, 1066, 1145, 1178, 1222, 1275, 1292, 1323, 1331, 1381, 1384, 1460, 1500, 1696, 1856, 2178, 3015, 3072, 3114, 3145, 3153, 3177, 3244, 3460
Zero-point energy: 88.0 kcal/mol
Entropy at 298.15 K (vibrations below 60 cm^-1 counted as 60): 398.4 J/(mol K)
Rotational constants (GHz): 2.200, 1.021, 0.812

C=C[C@H](O/C=C\C(C)(C)C)S(C)(=O)=O, C10H18O3S:

32
C10H18O3S
H 1.28 0.59 0.72
H 0.93 -1.64 -2.34
C 1.39 -2.14 0.84
C -2.22 0.41 -0.07
O -0.93 -0.11 -0.08
H -2.46 0.34 3.39
H 3.41 -1.20 -1.79
H -2.91 -0.19 -0.69
H 1.21 -3.16 0.49
H 2.88 -2.83 -1.36
C -1.00 2.94 -0.08
C 3.07 -1.83 -0.97
H -3.74 0.94 1.40
H -1.01 3.93 -0.55
C -2.04 0.22 2.40
O -1.85 1.82 -2.27
C 2.13 0.16 0.20
H 2.17 -2.17 1.60
H 3.88 -1.89 -0.24
H -0.05 2.45 -0.24
C 1.81 -1.25 -0.33
C 0.72 -1.20 -1.37
H 2.97 0.11 0.90
O -3.54 2.62 -0.63
H 0.47 -1.78 1.30
H -1.22 -0.68 -2.06
H -1.03 -0.17 2.33
H -1.25 3.02 0.97
S -2.26 2.03 -0.91
C -2.74 0.54 1.32
C -0.50 -0.69 -1.25
H 2.41 0.82 -0.62

Frequencies (harmonic, cm-1): 26, 36, 51, 85, 91, 106, 176, 188, 195, 223, 237, 248, 269, 281, 296, 300, 332, 338, 372, 388, 403, 430, 455, 519, 564, 574, 621, 700, 714, 729, 789, 867, 922, 922, 948, 952, 962, 964, 965, 973, 1003, 1015, 1027, 1056, 1064, 1109, 1149, 1198, 1244, 1248, 1256, 1278, 1307, 1318, 1346, 1358, 1374, 1395, 1398, 1420, 1440, 1450, 1454, 1465, 1484, 1494, 1497, 1506, 1511, 1528, 1691, 1712, 3017, 3026, 3028, 3032, 3064, 3100, 3103, 3105, 3109, 3120, 3124, 3162, 3170, 3172, 3182, 3199, 3208, 3258
Zero-point energy: 169.0 kcal/mol
Entropy at 298.15 K (vibrations below 60 cm^-1 counted as 60): 539.9 J/(mol K)
Rotational constants (GHz): 1.084, 0.362, 0.321

F[C@H]1C[C@H](Cc2ccccn2)C[C@@H]2NCSC[C@@H]12, C14H19FN2S:

37
C14H19FN2S
H 0.09 2.18 0.05
H -0.99 1.83 1.39
C 3.44 0.43 1.65
H 2.71 3.91 2.63
H -3.83 -3.53 -0.24
C -1.85 0.43 -0.82
H 3.24 -0.17 2.54
C 1.74 -0.69 0.14
H -1.55 1.10 -1.63
H 2.38 1.31 0.02
C -3.44 -2.85 -0.98
C -3.47 -3.19 -2.33
H 1.53 2.03 3.46
N 1.38 2.31 2.50
H -2.01 -0.36 -3.45
H 2.38 3.32 1.00
H -2.62 0.93 -0.24
N -2.93 -1.70 -0.52
H 0.20 -1.45 -1.11
H -2.95 -2.50 -4.30
C -0.65 0.15 0.08
C -2.95 -2.28 -3.24
H 0.77 0.16 -1.54
C -2.43 -0.83 -1.40
H 2.56 -1.08 -0.46
C -2.43 -1.09 -2.77
H 0.73 0.34 2.38
F 1.48 -1.66 1.12
C 0.50 -0.49 -0.70
H -3.88 -4.13 -2.64
S 4.11 2.06 2.15
C 1.01 1.13 1.68
C -0.19 1.42 0.79
H -0.98 -0.57 0.85
H 4.21 -0.07 1.08
C 2.17 0.60 0.83
C 2.54 3.01 2.03

Frequencies (harmonic, cm-1): 25, 32, 42, 68, 125, 136, 150, 170, 198, 238, 272, 292, 350, 360, 368, 385, 409, 413, 466, 503, 522, 560, 592, 617, 640, 665, 712, 758, 763, 773, 781, 828, 837, 851, 869, 894, 907, 928, 955, 971, 983, 1010, 1010, 1020, 1045, 1066, 1070, 1075, 1097, 1100, 1124, 1127, 1151, 1159, 1165, 1183, 1198, 1212, 1248, 1250, 1268, 1272, 1279, 1289, 1303, 1324, 1326, 1336, 1349, 1362, 1373, 1388, 1401, 1407, 1413, 1425, 1469, 1475, 1484, 1489, 1495, 1497, 1506, 1510, 1620, 1640, 3002, 3011, 3017, 3029, 3044, 3049, 3054, 3058, 3071, 3080, 3083, 3087, 3109, 3127, 3171, 3184, 3199, 3214, 3549
Zero-point energy: 198.1 kcal/mol
Entropy at 298.15 K (vibrations below 60 cm^-1 counted as 60): 529.6 J/(mol K)
Rotational constants (GHz): 1.116, 0.164, 0.156

C=C[C@H](CN)OC(=O)CF, C6H10FNO2:

20
C6H10FNO2
H -0.44 -0.32 -2.31
N 2.51 -0.37 0.61
H -1.84 -0.79 3.09
C -0.33 0.56 -1.69
C 1.81 -0.23 -0.65
H -1.39 1.83 -2.99
O -0.26 -0.58 0.43
H -2.95 -1.15 1.76
H 3.46 -0.67 0.46
H -0.76 2.60 -1.43
C -1.21 -0.07 1.20
H 2.06 -1.09 1.17
F -1.36 -2.36 1.92
O -1.54 1.09 1.25
H 1.68 -1.18 -1.20
H 2.37 0.45 -1.29
C -0.85 1.72 -2.06
H 0.53 1.31 0.12
C 0.44 0.37 -0.42
C -1.91 -1.11 2.05

Frequencies (harmonic, cm-1): 40, 57, 75, 86, 123, 156, 203, 247, 295, 326, 353, 474, 484, 531, 595, 628, 712, 845, 872, 939, 962, 969, 1014, 1019, 1045, 1077, 1114, 1142, 1189, 1212, 1279, 1283, 1320, 1330, 1351, 1379, 1408, 1440, 1470, 1490, 1505, 1658, 1697, 1799, 2993, 3077, 3090, 3114, 3133, 3149, 3161, 3245, 3516, 3602
Zero-point energy: 101.9 kcal/mol
Entropy at 298.15 K (vibrations below 60 cm^-1 counted as 60): 442.0 J/(mol K)
Rotational constants (GHz): 1.559, 0.962, 0.701

NC(=O)c1ccc(CF)cc1, C8H8FNO:

19
C8H8FNO
C 0.92 -0.81 0.73
O -1.08 3.13 -1.09
N -0.34 3.26 1.04
C -0.26 1.13 -0.11
H -0.34 -3.65 -0.27
H -1.56 0.78 -1.77
H 1.15 1.17 1.51
F 1.39 -3.50 0.72
H 1.10 -3.31 -1.25
H 1.63 -1.25 1.41
C 0.64 0.55 0.78
H -0.69 4.20 1.09
C 0.58 -3.08 -0.32
C 0.30 -1.61 -0.22
C -0.61 2.58 -0.11
H -1.09 -1.65 -1.86
C -0.88 0.32 -1.07
C -0.60 -1.03 -1.12
H -0.25 2.76 1.91

Frequencies (harmonic, cm-1): 18, 62, 93, 154, 235, 259, 323, 382, 410, 441, 470, 506, 553, 612, 643, 704, 721, 762, 836, 855, 861, 978, 999, 1037, 1049, 1079, 1098, 1132, 1149, 1201, 1238, 1278, 1328, 1336, 1384, 1406, 1450, 1510, 1554, 1622, 1628, 1667, 1759, 3052, 3100, 3172, 3187, 3214, 3219, 3598, 3730
Zero-point energy: 93.0 kcal/mol
Entropy at 298.15 K (vibrations below 60 cm^-1 counted as 60): 413.6 J/(mol K)
Rotational constants (GHz): 3.346, 0.546, 0.474